Enthalpies of isomers (computed, isolated molecules, 298.15 K):

C6H7FO3 (±0.009 eV):

{"isomer": "O=C1OC[C@@H](F)[C@H]1[C@@H]1CO1", "relative_enthalpy_ev": 0.091}
{"isomer": "O=C1OC[C@@H](F)[C@@H]1[C@@H]1CO1", "relative_enthalpy_ev": 0.040}
{"isomer": "O=C1OC[C@@H](F)[C@H]1[C@H]1CO1", "relative_enthalpy_ev": 0.036}
{"isomer": "O=C1OC[C@@H](F)[C@@H]1[C@H]1CO1", "relative_enthalpy_ev": 0.000}

C11H19N5O5 (±0.013 eV):

{"isomer": "C[C@@H]1CCC[C@@H](O[C@@H](Oc2nnc([N+](=O)[O-])[nH]2)N(C)C)O1", "relative_enthalpy_ev": 0.192}
{"isomer": "C[C@@H]1CCC[C@H](O[C@H](Oc2nnc([N+](=O)[O-])[nH]2)N(C)C)O1", "relative_enthalpy_ev": 0.119}
{"isomer": "C[C@@H]1CCC[C@@H](O[C@H](Oc2nnc([N+](=O)[O-])[nH]2)N(C)C)O1", "relative_enthalpy_ev": 0.075}
{"isomer": "C[C@@H]1CCC[C@H](O[C@@H](Oc2nnc([N+](=O)[O-])[nH]2)N(C)C)O1", "relative_enthalpy_ev": 0.000}

C14H32NOPSi (±0.03 eV):

{"isomer": "CN(CP(C)C)[C@@H]1CCCC[C@H]([Si](C)(C)C)CO1", "relative_enthalpy_ev": 0.614}
{"isomer": "CP(C)[C@@]1(C(C)(C)[Si](C)(C)C)C[C@@H](CN)[C@H](O)C1", "relative_enthalpy_ev": 0.000}

C13H18N2O2S (±0.012 eV):

{"isomer": "C=C[C@H]1CC[C@@H](NS(=O)(=O)c2ccncc2)CC1", "relative_enthalpy_ev": 0.005}
{"isomer": "C=C[C@H]1CC[C@H](NS(=O)(=O)c2ccncc2)CC1", "relative_enthalpy_ev": 0.000}

C7H12N2O (±0.02 eV):

{"isomer": "C=C(/C=C/C(N)=O)N(C)C", "relative_enthalpy_ev": 0.213}
{"isomer": "C=C(/C=C\\CN)NC(C)=O", "relative_enthalpy_ev": 0.000}

C7H13NO4S (±0.02 eV):

{"isomer": "CS(=O)(=O)[C@H]1CC[C@H]([N+](=O)[O-])CC1", "relative_enthalpy_ev": 2.809}
{"isomer": "O=S(=O)(NC1CCC1)[C@@H]1COCO1", "relative_enthalpy_ev": 2.184}
{"isomer": "CO/C(CC(C)=O)=N/CS(C)(=O)=O", "relative_enthalpy_ev": 1.185}
{"isomer": "CS(=O)(=O)COC(=O)NCC1CC1", "relative_enthalpy_ev": 1.138}
{"isomer": "CS(=O)(=O)CNC(=O)OCC1CC1", "relative_enthalpy_ev": 0.975}
{"isomer": "COC(=O)[C@@H]1CCN(S(C)(=O)=O)C1", "relative_enthalpy_ev": 0.541}
{"isomer": "CC(=O)CN(C)C(=O)CS(C)(=O)=O", "relative_enthalpy_ev": 0.464}
{"isomer": "CS(=O)(=O)N1CC[C@@H](CO)CC1=O", "relative_enthalpy_ev": 0.417}
{"isomer": "CC(=O)N[C@@H]1CO[C@H](S(C)(=O)=O)C1", "relative_enthalpy_ev": 0.358}
{"isomer": "COC(=O)N1CC[C@@H](S(C)(=O)=O)C1", "relative_enthalpy_ev": 0.301}
{"isomer": "CS(=O)(=O)[C@@H]1CCC[C@H](C(N)=O)O1", "relative_enthalpy_ev": 0.196}
{"isomer": "CC(=O)CCNC(=O)CS(C)(=O)=O", "relative_enthalpy_ev": 0.000}